Calculated effects of one substituent (gas phase, 298.15 K, machine-learned potential, ±0.6 kcal/mol)

**Bond dissociation enthalpy**

| substituent | molecule | product | bond dissociation enthalpy (kcal/mol) |
| --- | --- | --- | --- |
| dimethylamino | CC(=O)NCOc1cccc(N(C)C)c1 | CC(=O)NCOc1cc[c]c(N(C)C)c1 + [H] | 112.2 |
| tert-butyl | CC(=O)NCOc1cccc(C(C)(C)C)c1 | CC(=O)NCOc1cc[c]c(C(C)(C)C)c1 + [H] | 112.2 |
| phenyl | CC(=O)NCOc1cccc(-c2ccccc2)c1 | CC(=O)NCOc1cc[c]c(-c2ccccc2)c1 + [H] | 113.1 |
| methyl | CC(=O)NCOc1cccc(C)c1 | CC(=O)NCOc1cc[c]c(C)c1 + [H] | 113.2 |
| isopropyl | CC(=O)NCOc1cccc(C(C)C)c1 | CC(=O)NCOc1cc[c]c(C(C)C)c1 + [H] | 113.4 |
| acetoxy | CC(=O)NCOc1cccc(OC(C)=O)c1 | CC(=O)NCOc1cc[c]c(OC(C)=O)c1 + [H] | 113.5 |
| H | CC(=O)NCOc1ccccc1 | CC(=O)NCOc1cc[c]cc1 + [H] | 113.6 |
| cyclopropyl | CC(=O)NCOc1cccc(C2CC2)c1 | CC(=O)NCOc1cc[c]c(C2CC2)c1 + [H] | 113.7 |
| hydroxymethyl | CC(=O)NCOc1cccc(CO)c1 | CC(=O)NCOc1cc[c]c(CO)c1 + [H] | 113.7 |
| vinyl | C=Cc1cccc(OCNC(C)=O)c1 | C=Cc1[c]ccc(OCNC(C)=O)c1 + [H] | 113.8 |
| amino | CC(=O)NCOc1cccc(N)c1 | CC(=O)NCOc1cc[c]c(N)c1 + [H] | 114.2 |
| methylthio | CSc1cccc(OCNC(C)=O)c1 | CSc1[c]ccc(OCNC(C)=O)c1 + [H] | 114.2 |
| mercapto | CC(=O)NCOc1cccc(S)c1 | CC(=O)NCOc1cc[c]c(S)c1 + [H] | 114.3 |
| acetamido | CC(=O)NCOc1cccc(NC(C)=O)c1 | CC(=O)NCOc1cc[c]c(NC(C)=O)c1 + [H] | 114.4 |
| acetyl | CC(=O)NCOc1cccc(C(C)=O)c1 | CC(=O)NCOc1cc[c]c(C(C)=O)c1 + [H] | 114.5 |
| methoxycarbonyl | COC(=O)c1cccc(OCNC(C)=O)c1 | COC(=O)c1[c]ccc(OCNC(C)=O)c1 + [H] | 114.6 |
| carboxy | CC(=O)NCOc1cccc(C(=O)O)c1 | CC(=O)NCOc1cc[c]c(C(=O)O)c1 + [H] | 114.7 |
| ethynyl | C#Cc1cccc(OCNC(C)=O)c1 | C#Cc1[c]ccc(OCNC(C)=O)c1 + [H] | 114.8 |
| hydroxy | CC(=O)NCOc1cccc(O)c1 | CC(=O)NCOc1cc[c]c(O)c1 + [H] | 114.9 |
| bromo | CC(=O)NCOc1cccc(Br)c1 | CC(=O)NCOc1cc[c]c(Br)c1 + [H] | 114.9 |
| trifluoromethyl | CC(=O)NCOc1cccc(C(F)(F)F)c1 | CC(=O)NCOc1cc[c]c(C(F)(F)F)c1 + [H] | 115.0 |
| chloro | CC(=O)NCOc1cccc(Cl)c1 | CC(=O)NCOc1cc[c]c(Cl)c1 + [H] | 115.3 |
| cyano | CC(=O)NCOc1cccc(C#N)c1 | CC(=O)NCOc1cc[c]c(C#N)c1 + [H] | 115.4 |
| methoxy | COc1cccc(OCNC(C)=O)c1 | COc1[c]ccc(OCNC(C)=O)c1 + [H] | 115.5 |
| formyl | CC(=O)NCOc1cccc(C=O)c1 | CC(=O)NCOc1cc[c]c(C=O)c1 + [H] | 115.7 |
| carbamoyl | CC(=O)NCOc1cccc(C(N)=O)c1 | CC(=O)NCOc1cc[c]c(C(N)=O)c1 + [H] | 115.9 |
| fluoro | CC(=O)NCOc1cccc(F)c1 | CC(=O)NCOc1cc[c]c(F)c1 + [H] | 116.0 |
| methylsulfonyl | CC(=O)NCOc1cccc(S(C)(=O)=O)c1 | CC(=O)NCOc1cc[c]c(S(C)(=O)=O)c1 + [H] | 116.2 |
| nitro | CC(=O)NCOc1cccc([N+](=O)[O-])c1 | CC(=O)NCOc1cc[c]c([N+](=O)[O-])c1 + [H] | 116.3 |

| substituent | molecule | product | bond dissociation enthalpy (kcal/mol) |
| --- | --- | --- | --- |
| dimethylamino | CN(C)c1ccc2ccc(Cl)cc2n1 | CN(C)c1ccc2[c]cc(Cl)cc2n1 + [H] | 112.7 |
| amino | Nc1ccc2ccc(Cl)cc2n1 | Nc1ccc2[c]cc(Cl)cc2n1 + [H] | 112.9 |
| tert-butyl | CC(C)(C)c1ccc2ccc(Cl)cc2n1 | CC(C)(C)c1ccc2[c]cc(Cl)cc2n1 + [H] | 113.0 |
| cyclopropyl | Clc1ccc2ccc(C3CC3)nc2c1 | Clc1c[c]c2ccc(C3CC3)nc2c1 + [H] | 113.0 |
| isopropyl | CC(C)c1ccc2ccc(Cl)cc2n1 | CC(C)c1ccc2[c]cc(Cl)cc2n1 + [H] | 113.0 |
| benzyl | Clc1ccc2ccc(Cc3ccccc3)nc2c1 | Clc1c[c]c2ccc(Cc3ccccc3)nc2c1 + [H] | 113.0 |
| methyl | Cc1ccc2ccc(Cl)cc2n1 | Cc1ccc2[c]cc(Cl)cc2n1 + [H] | 113.0 |
| ethyl | CCc1ccc2ccc(Cl)cc2n1 | CCc1ccc2[c]cc(Cl)cc2n1 + [H] | 113.0 |
| phenyl | Clc1ccc2ccc(-c3ccccc3)nc2c1 | Clc1c[c]c2ccc(-c3ccccc3)nc2c1 + [H] | 113.0 |
| methoxy | COc1ccc2ccc(Cl)cc2n1 | COc1ccc2[c]cc(Cl)cc2n1 + [H] | 113.0 |
| aminomethyl | NCc1ccc2ccc(Cl)cc2n1 | NCc1ccc2[c]cc(Cl)cc2n1 + [H] | 113.0 |
| vinyl | C=Cc1ccc2ccc(Cl)cc2n1 | C=Cc1ccc2[c]cc(Cl)cc2n1 + [H] | 113.1 |
| methylthio | CSc1ccc2ccc(Cl)cc2n1 | CSc1ccc2[c]cc(Cl)cc2n1 + [H] | 113.1 |
| H | Clc1ccc2cccnc2c1 | Clc1c[c]c2cccnc2c1 + [H] | 113.1 |
| hydroxy | Oc1ccc2ccc(Cl)cc2n1 | Oc1ccc2[c]cc(Cl)cc2n1 + [H] | 113.1 |
| mercapto | Sc1ccc2ccc(Cl)cc2n1 | Sc1ccc2[c]cc(Cl)cc2n1 + [H] | 113.2 |
| acetamido | CC(=O)Nc1ccc2ccc(Cl)cc2n1 | CC(=O)Nc1ccc2[c]cc(Cl)cc2n1 + [H] | 113.2 |
| ethynyl | C#Cc1ccc2ccc(Cl)cc2n1 | C#Cc1ccc2[c]cc(Cl)cc2n1 + [H] | 113.2 |
| methoxycarbonyl | COC(=O)c1ccc2ccc(Cl)cc2n1 | COC(=O)c1ccc2[c]cc(Cl)cc2n1 + [H] | 113.3 |
| acetoxy | CC(=O)Oc1ccc2ccc(Cl)cc2n1 | CC(=O)Oc1ccc2[c]cc(Cl)cc2n1 + [H] | 113.3 |
| hydroxymethyl | OCc1ccc2ccc(Cl)cc2n1 | OCc1ccc2[c]cc(Cl)cc2n1 + [H] | 113.3 |
| trifluoromethyl | FC(F)(F)c1ccc2ccc(Cl)cc2n1 | FC(F)(F)c1ccc2[c]cc(Cl)cc2n1 + [H] | 113.3 |
| fluoro | Fc1ccc2ccc(Cl)cc2n1 | Fc1ccc2[c]cc(Cl)cc2n1 + [H] | 113.3 |
| chloro | Clc1ccc2ccc(Cl)nc2c1 | Clc1c[c]c2ccc(Cl)nc2c1 + [H] | 113.3 |
| acetyl | CC(=O)c1ccc2ccc(Cl)cc2n1 | CC(=O)c1ccc2[c]cc(Cl)cc2n1 + [H] | 113.3 |
| bromo | Clc1ccc2ccc(Br)nc2c1 | Clc1c[c]c2ccc(Br)nc2c1 + [H] | 113.4 |
| formyl | O=Cc1ccc2ccc(Cl)cc2n1 | O=Cc1ccc2[c]cc(Cl)cc2n1 + [H] | 113.4 |
| carbamoyl | NC(=O)c1ccc2ccc(Cl)cc2n1 | NC(=O)c1ccc2[c]cc(Cl)cc2n1 + [H] | 113.4 |
| cyano | N#Cc1ccc2ccc(Cl)cc2n1 | N#Cc1ccc2[c]cc(Cl)cc2n1 + [H] | 113.6 |
| methylsulfonyl | CS(=O)(=O)c1ccc2ccc(Cl)cc2n1 | CS(=O)(=O)c1ccc2[c]cc(Cl)cc2n1 + [H] | 113.6 |
| nitro | O=[N+]([O-])c1ccc2ccc(Cl)cc2n1 | O=[N+]([O-])c1ccc2[c]cc(Cl)cc2n1 + [H] | 113.6 |
| carboxy | O=C(O)c1ccc2ccc(Cl)cc2n1 | O=C(O)c1ccc2[c]cc(Cl)cc2n1 + [H] | 113.6 |

**Deprotonation enthalpy**

| substituent | molecule | product | deprotonation enthalpy (kcal/mol) |
| --- | --- | --- | --- |
| difluoromethyl | CC(=O)OC(C#N)CC(F)F | [CH2-]C(=O)OC(C#N)CC(F)F | 352.2 |
| chloromethyl | CC(=O)OC(C#N)CCCl | [CH2-]C(=O)OC(C#N)CCCl | 354.5 |
| silyl | CC(=O)OC(C#N)C[SiH3] | [CH2-]C(=O)OC(C#N)C[SiH3] | 356.2 |
| tert-butyl | CC(=O)OC(C#N)CC(C)(C)C | [CH2-]C(=O)OC(C#N)CC(C)(C)C | 356.5 |
| vinyl | C=CCC(C#N)OC(C)=O | C=CCC(C#N)OC([CH2-])=O | 358.0 |
| dimethylamino | CC(=O)OC(C#N)CN(C)C | [CH2-]C(=O)OC(C#N)CN(C)C | 358.6 |
| H | CC(=O)OC(C)C#N | [CH2-]C(=O)OC(C)C#N | 359.1 |